Computed isomers (gas phase, 298.15 K)

C7H6BrFN2O (±0.5 kcal/mol)

| isomer | enthalpy above the lowest of these (kcal/mol) |
| --- | --- |
| NC(=O)Cc1cc(F)c(Br)cn1 | 2.7 |
| CC(=O)Nc1cc(F)nc(Br)c1 | 0.0 |

C12H12N2O2S (±0.7 kcal/mol)

| isomer | enthalpy above the lowest of these (kcal/mol) |
| --- | --- |
| COc1ccc(NC(=S)Nc2ccco2)cc1 | 20.9 |
| CS(=O)(=O)c1cnc(Cc2ccccc2)nc1 | 7.8 |
| CS(=O)(=O)c1ccnc(Cc2ccccc2)n1 | 7.4 |
| Cc1ccc(-c2ccnc(S(C)(=O)=O)n2)cc1 | 5.9 |
| NS(=O)(=O)c1ccccc1Cc1cccnc1 | 0.9 |
| CC(=O)Nc1ncc(OCc2ccccc2)s1 | 0.0 |

C6H7ClO2 (±0.19 kcal/mol)

| isomer | enthalpy above the lowest of these (kcal/mol) |
| --- | --- |
| CC(=O)/C=C\[C@H](Cl)C=O | 0.6 |
| CC(=O)/C=C/[C@H](Cl)C=O | 0.0 |

C15H18O2 (±0.3 kcal/mol)

| isomer | enthalpy above the lowest of these (kcal/mol) |
| --- | --- |
| O=C(/C=C\Cc1ccccc1)OCC1CCC1 | 1.4 |
| O=C(/C=C/Cc1ccccc1)OCC1CCC1 | 0.0 |

C9H16O (±0.5 kcal/mol)

| isomer | enthalpy above the lowest of these (kcal/mol) |
| --- | --- |
| C#CCCOCC(C)(C)C | 53.7 |
| CC(=O)C(C)(C)CC1CC1 | 25.0 |
| CC(=O)CC[C@H](C)C1CC1 | 24.8 |
| C=C(C)[C@@H]1CC[C@@H](O)CC1 | 14.5 |
| CC(=O)CC1CCCCC1 | 0.0 |

C9H11NO2S2 (±0.6 kcal/mol)

| isomer | enthalpy above the lowest of these (kcal/mol) |
| --- | --- |
| CCSSCc1ccc([N+](=O)[O-])cc1 | 62.7 |
| CSc1cc(OCCCO)c(C#N)s1 | 35.9 |
| CS(=O)(=O)C(=S)Cc1ccc(N)cc1 | 28.1 |
| CC(=O)NCC(=O)SCc1cccs1 | 0.0 |

C13H15F2N3O2 (±0.3 kcal/mol)

| isomer | enthalpy above the lowest of these (kcal/mol) |
| --- | --- |
| Nc1ccc(C(=O)O)c(/C=C\[C@H]2CCN(C(F)F)N2)c1 | 1.9 |
| Nc1ccc(C(=O)O)c(/C=C/[C@H]2CCN(C(F)F)N2)c1 | 0.0 |

C6H8SSi (±0.4 kcal/mol)

| isomer | enthalpy above the lowest of these (kcal/mol) |
| --- | --- |
| [SiH3]/C=C/c1cccs1 | 13.8 |
| [SiH3]c1ccc(S)cc1 | 0.0 |